**Conformers of CS(=O)(=O)c1nnc(Cl)nc1Br, computed (gas phase, atoms numbered as in the SMILES, hydrogens last, from a machine-learned potential, ±0.1 kcal/mol)**

conformer	shape	relative energy (kcal/mol)
1	C1-S2-C5-N6 0°	0.00
2	C1-S2-C5-N6 104°	3.44